## Calculated conformers (isolated molecules, atoms numbered as in the SMILES, hydrogens last, ±0.1 kcal/mol)

### C1CC[C@H]2CCCC[C@]23CCC[C@H]3CC1

{"conformer": "1", "shape": "C3 on C4 axial; C10 on C9 axial; C13 on C9 equatorial", "energy_above_the_lowest_kcal_per_mol": 0.00}
{"conformer": "2", "shape": "C3 on C4 axial; C10 on C9 axial; C13 on C9 equatorial", "energy_above_the_lowest_kcal_per_mol": 0.54}
{"conformer": "3", "shape": "differs in other angles", "energy_above_the_lowest_kcal_per_mol": 4.46}
{"conformer": "4", "shape": "differs in other angles", "energy_above_the_lowest_kcal_per_mol": 5.88}
{"conformer": "5", "shape": "differs in other angles", "energy_above_the_lowest_kcal_per_mol": 5.89}

### C1CC[C@H]2CCCC[C@]23CCC[C@@H]3CC1

{"conformer": "1", "shape": "C3 on C4 axial; C10 on C9 axial; C13 on C9 equatorial", "energy_above_the_lowest_kcal_per_mol": 0.00}
{"conformer": "2", "shape": "C3 on C4 axial; C10 on C9 axial; C13 on C9 equatorial", "energy_above_the_lowest_kcal_per_mol": 4.44}
{"conformer": "3", "shape": "C3 on C4 equatorial; C10 on C9 equatorial; C13 on C9 axial", "energy_above_the_lowest_kcal_per_mol": 4.75}
{"conformer": "4", "shape": "differs in other angles", "energy_above_the_lowest_kcal_per_mol": 6.99}
{"conformer": "5", "shape": "differs in other angles", "energy_above_the_lowest_kcal_per_mol": 7.36}

### C1CC[C@H]2CCCC[C@@]23CCC[C@H]3CC1

{"conformer": "1", "shape": "C3 on C4 equatorial; C10 on C9 axial; C13 on C9 equatorial", "energy_above_the_lowest_kcal_per_mol": 0.00}
{"conformer": "2", "shape": "C3 on C4 equatorial; C10 on C9 axial; C13 on C9 equatorial", "energy_above_the_lowest_kcal_per_mol": 0.55}
{"conformer": "3", "shape": "C3 on C4 equatorial; C10 on C9 axial; C13 on C9 equatorial", "energy_above_the_lowest_kcal_per_mol": 3.65}
{"conformer": "4", "shape": "differs in other angles", "energy_above_the_lowest_kcal_per_mol": 6.41}

### C1CC[C@H]2CCCC[C@@]23CCC[C@@H]3CC1

{"conformer": "1", "shape": "C3 on C4 equatorial; C10 on C9 axial; C13 on C9 equatorial", "energy_above_the_lowest_kcal_per_mol": 0.00}
{"conformer": "2", "shape": "C3 on C4 equatorial; C10 on C9 axial; C13 on C9 equatorial", "energy_above_the_lowest_kcal_per_mol": 0.37}
{"conformer": "3", "shape": "differs in other angles", "energy_above_the_lowest_kcal_per_mol": 0.98}
{"conformer": "4", "shape": "differs in other angles", "energy_above_the_lowest_kcal_per_mol": 3.98}

### C[C@H]1CC[C@H](C[C@H](O)C(F)(F)F)CN1

{"conformer": "1", "shape": "C4-C5-C6-C7 179°; C5-C6-C7-O8 -58°; C6-C7-O8-H27 178°; C6-C7-C9-F10 57°; C1 on C2 equatorial; C6 on C5 equatorial", "energy_above_the_lowest_kcal_per_mol": 0.00}
{"conformer": "2", "shape": "C4-C5-C6-C7 177°; C5-C6-C7-O8 -56°; C6-C7-O8-H27 -57°; C6-C7-C9-F10 -55°; C1 on C2 equatorial; C6 on C5 equatorial", "energy_above_the_lowest_kcal_per_mol": 0.66}
{"conformer": "3", "shape": "C4-C5-C6-C7 65°; C5-C6-C7-O8 -76°; C6-C7-O8-H27 -54°; C6-C7-C9-F10 62°; C1 on C2 equatorial; C6 on C5 equatorial", "energy_above_the_lowest_kcal_per_mol": 1.73}
{"conformer": "4", "shape": "C4-C5-C6-C7 -64°; C5-C6-C7-O8 -76°; C6-C7-O8-H27 178°; C6-C7-C9-F10 -68°; C1 on C2 equatorial; C6 on C5 equatorial", "energy_above_the_lowest_kcal_per_mol": 1.81}
{"conformer": "5", "shape": "C4-C5-C6-C7 178°; C5-C6-C7-O8 69°; C6-C7-O8-H27 170°; C6-C7-C9-F10 -174°; C1 on C2 equatorial; C6 on C5 equatorial", "energy_above_the_lowest_kcal_per_mol": 2.16}

### C[C@H]1CC[C@H](C[C@@H](O)C(F)(F)F)CN1

{"conformer": "1", "shape": "C4-C5-C6-C7 62°; C5-C6-C7-O8 60°; C6-C7-O8-H27 -178°; C6-C7-C9-F10 -176°; C1 on C2 equatorial; C6 on C5 equatorial", "energy_above_the_lowest_kcal_per_mol": 0.00}
{"conformer": "2", "shape": "C4-C5-C6-C7 172°; C5-C6-C7-O8 80°; C6-C7-O8-H27 -179°; C6-C7-C9-F10 67°; C1 on C2 equatorial; C6 on C5 equatorial", "energy_above_the_lowest_kcal_per_mol": 1.18}
{"conformer": "3", "shape": "C4-C5-C6-C7 180°; C5-C6-C7-O8 179°; C6-C7-O8-H27 -178°; C6-C7-C9-F10 73°; C1 on C2 equatorial; C6 on C5 equatorial", "energy_above_the_lowest_kcal_per_mol": 1.22}
{"conformer": "4", "shape": "C4-C5-C6-C7 174°; C5-C6-C7-O8 76°; C6-C7-O8-H27 53°; C6-C7-C9-F10 179°; C1 on C2 equatorial; C6 on C5 equatorial", "energy_above_the_lowest_kcal_per_mol": 1.87}
{"conformer": "5", "shape": "C4-C5-C6-C7 -78°; C5-C6-C7-O8 65°; C6-C7-O8-H27 -179°; C6-C7-C9-F10 -175°; C1 on C2 equatorial; C6 on C5 equatorial", "energy_above_the_lowest_kcal_per_mol": 2.19}